Calculated positions (Å) and forces (meV/Å, ±9), distorted molecules. Atoms in the order of the SMILES, hydrogens last

**COC/C(O)=C/c1ccncc1**

Energy above the relaxed shape: 8008 meV

atom x y z Fx Fy Fz
C1 -3.440 -1.074 0.704 4705 -4589 -4409
O2 -3.121 0.127 0.965 -1377 8750 641
C3 -1.924 0.592 1.459 -4310 -1128 9883
C4 -0.971 0.587 0.517 6221 -1821 1631
O5 -1.252 1.152 -0.540 -5256 3450 -6252
C6 0.254 0.167 0.758 4869 -3855 1158
C7 1.466 0.015 -0.138 -8590 5097 -4513
C8 2.626 -0.460 0.096 4656 -4484 7973
C9 3.781 -0.310 -0.546 4492 -5368 671
N10 3.694 0.130 -1.746 13954 -3263 2206
C11 2.677 0.504 -2.099 -13914 7644 -9918
C12 1.389 0.531 -1.465 457 1956 -1059
H13 -4.282 -1.029 0.128 -2942 -933 -257
H14 -2.674 -1.465 -0.162 -1195 261 1223
H15 -3.125 -1.719 1.455 -951 -1818 1815
H16 -1.765 -0.129 2.356 851 957 -1308
H17 -2.086 1.623 2.162 136 -2199 -2652
H18 -2.289 1.233 -0.494 2519 91 -770
H19 0.575 -0.490 1.612 -1458 1140 5
H20 2.747 -1.001 1.078 -189 535 -673
H21 4.858 -1.144 -0.367 -3365 3096 135
H22 2.739 1.053 -3.237 -821 -1389 2621
H23 0.602 1.217 -2.043 1510 -2129 1848

Bond to hydrogen, length, relaxed length, force on H away from its neighbour:
C1–H13 1.021 1.085 2530
C1–H14 1.220 1.093 -1701
C1–H15 1.039 1.092 2152
C3–H16 1.162 1.092 -1487
C3–H17 1.258 1.091 -3301
O5–H18 1.041 0.966 -2536
C6–H19 1.124 1.083 -1079
C8–H20 1.128 1.082 -863
C9–H21 1.374 1.082 -4500
C11–H22 1.265 1.082 -3001
C12–H23 1.193 1.077 -3115

**C=C[C@@H](N)S/C=C\NC(C)=O**

Energy above the relaxed shape: 376 meV

atom x y z Fx Fy Fz
C1 0.870 2.110 -0.307 -737 686 -1971
C2 1.664 1.518 0.528 1334 -614 1971
C3 1.211 0.650 1.658 848 1157 1608
N4 -0.228 0.619 1.811 -968 -708 1230
S5 1.927 -0.986 1.571 221 -688 -197
C6 1.874 -1.457 -0.135 -11 152 840
C7 0.803 -1.506 -0.916 -1515 -11 -2011
N8 -0.501 -1.075 -0.638 2024 769 2897
C9 -1.551 -1.188 -1.465 -587 436 747
C10 -2.804 -0.525 -0.968 -659 -1457 709
O11 -1.469 -1.742 -2.516 -106 -988 -2087
H12 -0.183 1.944 -0.336 -531 -64 183
H13 1.275 2.666 -1.138 37 268 77
H14 2.737 1.696 0.519 -130 -152 -187
H15 1.684 1.024 2.646 -382 -369 -1468
H16 -0.582 1.567 1.989 194 -476 -87
H17 -0.436 0.044 2.670 181 905 -1329
H18 2.813 -1.792 -0.526 259 -92 -130
H19 0.868 -1.837 -1.967 224 29 732
H20 -0.602 -0.554 0.262 -170 -430 -873
H21 -2.797 0.474 -1.288 -48 1465 -449
H22 -2.879 -0.541 0.127 90 22 -291
H23 -3.687 -1.024 -1.391 435 162 86

Bond to hydrogen, length, relaxed length, force on H away from its neighbour:
C1–H12 1.066 1.082 529
C1–H13 1.079 1.080 93
C2–H14 1.088 1.082 -152
C3–H15 1.157 1.096 -1528
N4–H16 1.027 1.014 -521
N4–H17 1.054 1.012 -1612
C6–H18 1.071 1.079 303
C7–H19 1.104 1.080 -692
N8–H20 1.045 1.018 -950
C10–H21 1.049 1.091 1532
C10–H22 1.098 1.087 -297
C10–H23 1.099 1.085 -456

**N#Cc1ccc(C[C@@H](C=O)C(F)F)cc1**

Energy above the relaxed shape: 382 meV

atom x y z Fx Fy Fz
N1 -0.455 -5.257 1.126 -117 -3235 231
C2 -0.344 -4.134 1.046 -492 3905 -316
C3 -0.319 -2.677 0.937 910 -1683 388
C4 -1.461 -1.932 0.700 298 174 -412
C5 -1.361 -0.555 0.557 -748 169 424
C6 -0.149 0.099 0.739 607 -793 -223
C7 -0.063 1.585 0.635 754 835 366
C8 0.330 2.114 -0.769 -3345 -1119 629
C9 1.708 1.946 -1.126 3079 57 -143
O10 2.593 1.716 -0.319 -477 -54 -252
C11 -0.603 1.503 -1.841 401 -293 825
F12 -0.307 2.082 -3.004 52 329 -1060
F13 -1.904 1.786 -1.566 175 34 126
C14 0.989 -0.693 0.967 401 145 622
C15 0.926 -2.090 1.105 -1361 2688 -727
H16 -2.381 -2.451 0.566 -575 -118 -8
H17 -2.262 0.040 0.394 256 -261 -44
H18 0.694 1.986 1.348 -536 -361 -427
H19 -1.030 2.012 0.909 109 32 -107
H20 0.080 3.161 -0.797 86 697 -100
H21 2.009 2.121 -2.174 -321 -102 24
H22 -0.513 0.413 -1.950 -18 324 71
H23 1.939 -0.182 1.140 -277 -219 -191
H24 1.812 -2.594 1.301 1141 -1150 307

Bond to hydrogen, length, relaxed length, force on H away from its neighbour:
C4–H16 1.065 1.080 555
C5–H17 1.092 1.082 -347
C7–H18 1.115 1.088 -767
C7–H19 1.092 1.089 -111
C8–H20 1.077 1.096 660
C9–H21 1.104 1.100 -126
C11–H22 1.099 1.089 -330
C14–H23 1.092 1.080 -374
C15–H24 1.038 1.079 1590

**C=C[C@H](C[C@H](C=C)C(N)=O)[C@H]1CO1**

Energy above the relaxed shape: 2297 meV

atom x y z Fx Fy Fz
C1 -1.667 1.464 -1.814 534 494 -1720
C2 -0.961 0.317 -1.828 -3724 1201 5283
C3 -1.008 -0.617 -0.531 3412 646 -6089
C4 0.454 -0.773 -0.192 -589 -587 5741
C5 1.045 0.506 0.481 712 257 -2295
C6 2.512 0.299 0.675 582 -1261 2342
C7 3.526 0.986 0.160 81 -1225 996
C8 0.353 0.943 1.790 -914 -5727 -2964
N9 0.472 2.156 2.047 3047 7537 -264
O10 -0.382 0.205 2.413 -171 -913 631
C11 -1.513 -1.929 -0.905 -5293 1331 5160
C12 -2.316 -2.624 0.134 -575 -1693 -158
O13 -3.078 -2.041 -0.884 1469 1062 -504
H14 -2.196 1.906 -0.954 314 -594 -466
H15 -1.696 2.038 -2.786 -33 -373 1325
H16 -0.498 -0.009 -2.649 1821 -1306 -3127
H17 -1.553 -0.129 0.161 -1707 1177 2515
H18 0.443 -1.543 0.715 366 1145 -1739
H19 1.106 -1.166 -0.921 448 -222 -1143
H20 1.003 1.339 -0.284 -428 -531 867
H21 2.764 -0.474 1.456 -274 646 -884
H22 3.316 1.711 -0.540 -147 1662 -1492
H23 4.553 0.786 0.436 -134 -24 -98
H24 1.193 2.784 1.614 -1155 -1420 325
H25 0.200 2.491 2.915 -922 437 1732
H26 -1.235 -2.458 -1.669 2175 -2657 -4118
H27 -2.470 -3.731 0.120 707 842 204
H28 -2.463 -2.181 1.117 396 95 -60

Bond to hydrogen, length, relaxed length, force on H away from its neighbour:
C1–H14 1.102 1.082 -753
C1–H15 1.129 1.081 -1329
C2–H16 0.997 1.087 3846
C3–H17 1.007 1.092 3223
C4–H18 1.190 1.091 -2070
C4–H19 1.054 1.093 1150
C5–H20 1.132 1.093 -961
C6–H21 1.127 1.086 -1117
C7–H22 1.029 1.083 2215
C7–H23 1.082 1.080 -148
N9–H24 1.050 1.003 -1777
N9–H25 0.969 1.004 1961
C11–H26 0.970 1.088 5316
C12–H27 1.118 1.081 -934
C12–H28 1.088 1.083 -69